Calculated conformers (isolated molecules, atoms numbered as in the SMILES, hydrogens last, ±0.4 kJ/mol)

**Clc1cccc(C2CCC2)c1**

| conformer | shape | relative energy (kJ/mol) |
| --- | --- | --- |
| 1 | C5-C6-C7-C8 -127° | 0.00 |
| 2 | C5-C6-C7-C8 16° | 6.59 |
| 3 | C5-C6-C7-C8 -42° | 7.83 |

**CC(=O)c1ncc(C(N)=O)cn1**

| conformer | shape | relative energy (kJ/mol) |
| --- | --- | --- |
| 1 | C1-C2-C4-N5 3°; C6-C7-C8-N9 163°; C7-C8-N9-H17 -19° | 0.00 |
| 2 | C1-C2-C4-N5 1°; C6-C7-C8-N9 18°; C7-C8-N9-H17 174° | 1.65 |

19
CC(=O)c1ncc(C(N)=O)cn1 conformer 1, 0.00 kJ/mol
C 0.6345 0.0793 3.5806
C -0.5164 -0.3107 2.6981
O -1.5549 -0.7552 3.1237
C -0.3251 -0.1267 1.2023
N 0.8730 0.3148 0.8069
C 1.0447 0.4627 -0.5045
C 0.0398 0.1691 -1.4199
C 0.3147 0.3671 -2.8754
N -0.5380 -0.2527 -3.7359
O 1.2363 1.0649 -3.2496
C -1.1705 -0.2632 -0.8869
N -1.3640 -0.4171 0.4199
H 0.8922 1.1253 3.4223
H 0.3560 -0.0942 4.6146
H 1.5190 -0.4992 3.3197
H 2.0025 0.8247 -0.8530
H -1.1169 -1.0125 -3.4330
H -0.3015 -0.2029 -4.7109
H -2.0254 -0.4735 -1.5191

19
CC(=O)c1ncc(C(N)=O)cn1 conformer 2, 1.65 kJ/mol
C 2.4176 -0.4141 -2.5751
C 1.0686 -1.0401 -2.3603
O 0.5749 -1.8230 -3.1348
C 0.3199 -0.6432 -1.0995
N 0.9236 0.2442 -0.3078
C 0.2601 0.6000 0.7936
C -0.9882 0.0826 1.1047
C -1.7763 0.4289 2.3264
N -1.4102 1.5711 2.9723
O -2.6687 -0.2930 2.7225
C -1.5077 -0.8552 0.2114
N -0.8672 -1.2194 -0.8925
H 3.0744 -0.6348 -1.7356
H 2.3253 0.6699 -2.6210
H 2.8353 -0.8000 -3.4990
H 0.7665 1.3008 1.4466
H -2.0012 1.8580 3.7326
H -0.8794 2.2799 2.5030
H -2.4673 -1.3126 0.4124

**COC[C@H]1CCC=C[C@H]1c1ccc(N)cc1**

| conformer | shape | relative energy (kJ/mol) |
| --- | --- | --- |
| 1 | C1-O2-C3-C4 174°; O2-C3-C4-C5 176°; C8-C9-C10-C11 -142°; C12-C13-N14-H32 156° | 0.00 |
| 2 | C1-O2-C3-C4 -177°; O2-C3-C4-C5 66°; C8-C9-C10-C11 42°; C12-C13-N14-H32 -27° | 4.74 |
| 3 | C1-O2-C3-C4 -74°; O2-C3-C4-C5 179°; C8-C9-C10-C11 -147°; C12-C13-N14-H32 27° | 6.61 |
| 4 | C1-O2-C3-C4 179°; O2-C3-C4-C5 52°; C8-C9-C10-C11 -151°; C12-C13-N14-H32 -156° | 7.62 |

**C[C@](CN)(C(F)F)[C@H]1C[C@]1(C#N)C(=O)Nc1ccccc1**

| conformer | shape | relative energy (kJ/mol) |
| --- | --- | --- |
| 1 | C1-C2-C3-N4 -53°; C2-C3-N4-H27 80°; C1-C2-C5-F6 -175°; C1-C2-C8-C9 -138°; C9-C10-C13-O14 -32° | 0.00 |
| 2 | C1-C2-C3-N4 -180°; C2-C3-N4-H27 -85°; C1-C2-C5-F6 54°; C1-C2-C8-C9 -37°; C9-C10-C13-O14 -29° | 1.21 |
| 3 | C1-C2-C3-N4 -44°; C2-C3-N4-H27 168°; C1-C2-C5-F6 -177°; C1-C2-C8-C9 -17°; C9-C10-C13-O14 -31° | 3.88 |
| 4 | C1-C2-C3-N4 170°; C2-C3-N4-H27 -163°; C1-C2-C5-F6 176°; C1-C2-C8-C9 -166°; C9-C10-C13-O14 -35° | 4.51 |